**Computed geometry of CN[C@]1(N)CC[C@@H]1C(=O)Nc1cnsc1, C9H14N4OS (isolated molecules, Å, at the energy minimum)**

Rotational constants (GHz): 1.226, 0.285, 0.260

29
C9H14N4OS
C -1.7212 -0.9409 -0.8547
N -0.6237 -0.2705 -1.5460
C 0.7162 -0.8210 -1.3710
N 1.5062 -0.1843 -2.3991
C 0.8579 -2.3642 -1.3316
C 0.9408 -2.3181 0.2112
C 1.2287 -0.8048 0.1124
C 0.7074 0.1083 1.1964
O 0.9152 -0.1221 2.3748
N 0.0424 1.2104 0.7431
C -0.5621 2.1648 1.5631
C -1.4075 3.1749 1.0279
N -1.9198 4.0285 1.8886
S -1.3929 3.6440 3.3968
C -0.4571 2.3054 2.9252
H -1.6265 -0.8090 0.2220
H -1.7869 -2.0113 -1.0649
H -2.6538 -0.4733 -1.1615
H -0.7966 -0.2658 -2.5438
H 2.4628 -0.5081 -2.3669
H 1.5154 0.8200 -2.2653
H 1.8009 -2.6690 -1.7840
H 0.0534 -2.9405 -1.7831
H -0.0144 -2.5182 0.6907
H 1.7057 -2.9247 0.6850
H 2.3086 -0.6440 0.0783
H -0.2555 1.1617 -0.2290
H -1.6476 3.2785 -0.0223
H 0.1038 1.6932 3.6074